**Conformers, calculated (isolated molecules, atoms numbered as in the SMILES, hydrogens last, ±0.1 kcal/mol)**

**CC(C)[C@H](O)C(=O)OCCl**

conformer,shape,relative energy (kcal/mol)
1,C1-C2-C4-O5 -160°; C2-C4-O5-H19 -123°; C2-C4-C6-O7 115°; C4-C6-O8-C9 -178°; C6-O8-C9-Cl10 85°; hydrogen bond O5-H···O7 2.05 Å,0.00
2,C1-C2-C4-O5 63°; C2-C4-O5-H19 -122°; C2-C4-C6-O7 121°; C4-C6-O8-C9 180°; C6-O8-C9-Cl10 -179°; hydrogen bond O5-H···O7 2.06 Å,0.29
3,C1-C2-C4-O5 63°; C2-C4-O5-H19 -86°; C2-C4-C6-O7 -68°; C4-C6-O8-C9 -175°; C6-O8-C9-Cl10 86°,0.83
4,C1-C2-C4-O5 -161°; C2-C4-O5-H19 -119°; C2-C4-C6-O7 114°; C4-C6-O8-C9 179°; C6-O8-C9-Cl10 -180°; hydrogen bond O5-H···O7 2.05 Å,1.29
5,C1-C2-C4-O5 -168°; C2-C4-O5-H19 -80°; C2-C4-C6-O7 -79°; C4-C6-O8-C9 -176°; C6-O8-C9-Cl10 85°,1.29

**O=C(c1cnccn1)[C@H]1CC[C@H]2CSCC[C@@H]2O1**

conformer,shape,relative energy (kcal/mol)
1,O1-C2-C3-C4 8°; O1-C2-C9-C10 -110°; C2 on C9 axial; C13 on C12 equatorial; C16 on C17 equatorial; C11 on C12 equatorial; O18 on C17 equatorial,0.00
2,O1-C2-C3-C4 -27°; O1-C2-C9-C10 0°; C2 on C9 axial; C13 on C12 equatorial; C16 on C17 equatorial; C11 on C12 equatorial; O18 on C17 equatorial,0.47
3,O1-C2-C3-C4 1°; O1-C2-C9-C10 -103°,4.41
4,O1-C2-C3-C4 -9°; O1-C2-C9-C10 -23°,5.45

**O=C(c1cnccn1)[C@H]1CC[C@@H]2CSCC[C@@H]2O1**

conformer,shape,relative energy (kcal/mol)
1,O1-C2-C3-C4 -21°; O1-C2-C9-C10 -4°; C2 on C9 equatorial; C13 on C12 equatorial; C16 on C17 axial; C11 on C12 axial; O18 on C17 equatorial,0.00
2,O1-C2-C3-C4 0°; O1-C2-C9-C10 -100°; C2 on C9 equatorial; C13 on C12 equatorial; C16 on C17 axial; C11 on C12 axial; O18 on C17 equatorial,0.52
3,O1-C2-C3-C4 28°; O1-C2-C9-C10 98°; C2 on C9 equatorial; C13 on C12 equatorial; C16 on C17 axial; C11 on C12 axial; O18 on C17 equatorial,1.57
4,O1-C2-C3-C4 155°; O1-C2-C9-C10 10°; C2 on C9 equatorial; C13 on C12 equatorial; C16 on C17 axial; C11 on C12 axial; O18 on C17 equatorial,3.25
5,O1-C2-C3-C4 5°; O1-C2-C9-C10 -107°,3.59